# Conformers of CN(C)CBO (computed, isolated molecules, atoms numbered as in the SMILES, hydrogens last, machine-learned potential, ±0.4 kJ/mol)

conformer,shape,energy above the lowest (kJ/mol)
1,C1-N2-C4-B5 -82°; N2-C4-B5-O6 -15°; C4-B5-O6-H16 1°; hydrogen bond O6-H···N2 2.13 Å,0.0
2,C1-N2-C4-B5 -172°; N2-C4-B5-O6 -166°; C4-B5-O6-H16 -177°,16.3
3,C1-N2-C4-B5 63°; N2-C4-B5-O6 0°; C4-B5-O6-H16 180°,25.4